# Conformers, calculated (gas phase, atoms numbered as in the SMILES, hydrogens last, from a machine-learned potential, ±0.4 kJ/mol)

## CC(C)(C)[C@@H]1CCC[C@@H]2SCCC[C@H]21

| conformer | shape | ΔE (kJ/mol) |
| --- | --- | --- |
| 1 | C1-C2-C5-C6 -150°; C2 on C5 equatorial; S10 on C9 equatorial; C13 on C14 equatorial; C8 on C9 equatorial; C5 on C14 equatorial | 0.00 |
| 2 | C1-C2-C5-C6 -37° | 16.84 |

## CC(C)(C)[C@@H]1CCC[C@H]2SCCC[C@@H]12

| conformer | shape | ΔE (kJ/mol) |
| --- | --- | --- |
| 1 | C1-C2-C5-C6 -51° | 0.00 |
| 2 | C1-C2-C5-C6 -156°; C2 on C5 equatorial; S10 on C9 axial; C13 on C14 equatorial; C8 on C9 equatorial; C5 on C14 axial | 0.30 |
| 3 | C1-C2-C5-C6 -45° | 21.11 |
| 4 | C1-C2-C5-C6 81° | 21.46 |
| 5 | C1-C2-C5-C6 -166° | 33.42 |

## CC(C)(C)[C@@H]1CCC[C@H]2SCCC[C@H]12

| conformer | shape | ΔE (kJ/mol) |
| --- | --- | --- |
| 1 | C1-C2-C5-C6 89°; C2 on C5 axial; S10 on C9 equatorial; C13 on C14 equatorial; C8 on C9 equatorial; C5 on C14 equatorial | 0.00 |
| 2 | C1-C2-C5-C6 -67° | 9.35 |
| 3 | C1-C2-C5-C6 54° | 19.88 |
| 4 | C1-C2-C5-C6 43° | 23.60 |

## CC(C)(C)[C@@H]1CCCC[C@@H]([C@@H](O)Nc2cnsc2S(N)(=O)=O)C1

| conformer | shape | ΔE (kJ/mol) |
| --- | --- | --- |
| 1 | C1-C2-C5-C6 54°; C9-C10-C11-O12 178°; C10-C11-O12-H44 177°; C10-C11-N13-C14 -47°; C11-N13-C14-C15 -44°; hydrogen bond N13-H···O22 2.04 Å | 0.00 |
| 2 | C1-C2-C5-C6 175°; C9-C10-C11-O12 180°; C10-C11-O12-H44 178°; C10-C11-N13-C14 -48°; C11-N13-C14-C15 -36°; hydrogen bond N13-H···O21 2.07 Å | 1.02 |
| 3 | C1-C2-C5-C6 176°; C9-C10-C11-O12 -70°; C10-C11-O12-H44 76°; C10-C11-N13-C14 154°; C11-N13-C14-C15 26°; hydrogen bond N13-H···O22 2.08 Å | 1.79 |
| 4 | C1-C2-C5-C6 54°; C9-C10-C11-O12 -180°; C10-C11-O12-H44 177°; C10-C11-N13-C14 -47°; C11-N13-C14-C15 -37°; hydrogen bond N13-H···O21 2.09 Å | 3.58 |
| 5 | C1-C2-C5-C6 -67°; C9-C10-C11-O12 -64°; C10-C11-O12-H44 164°; C10-C11-N13-C14 104°; C11-N13-C14-C15 41°; hydrogen bond N13-H···O22 2.15 Å | 4.33 |

## CC(C)(C)[C@@H]1CCCC[C@@H]([C@H](O)Nc2cnsc2S(N)(=O)=O)C1

| conformer | shape | ΔE (kJ/mol) |
| --- | --- | --- |
| 1 | C1-C2-C5-C6 -67°; C9-C10-C11-O12 -54°; C10-C11-O12-H44 -164°; C10-C11-N13-C14 -107°; C11-N13-C14-C15 -34°; hydrogen bond N13-H···O21 2.06 Å | 0.00 |
| 2 | C1-C2-C5-C6 56°; C9-C10-C11-O12 -57°; C10-C11-O12-H44 -179°; C10-C11-N13-C14 49°; C11-N13-C14-C15 33°; hydrogen bond N13-H···O22 2.11 Å | 1.66 |
| 3 | C1-C2-C5-C6 -69°; C9-C10-C11-O12 -57°; C10-C11-O12-H44 -179°; C10-C11-N13-C14 50°; C11-N13-C14-C15 32°; hydrogen bond N13-H···O21 2.00 Å | 3.57 |
| 4 | C1-C2-C5-C6 -166°; C9-C10-C11-O12 48°; C10-C11-O12-H44 -70°; C10-C11-N13-C14 -159°; C11-N13-C14-C15 -21°; hydrogen bond N13-H···O21 2.08 Å | 5.94 |
| 5 | C1-C2-C5-C6 180°; C9-C10-C11-O12 -165°; C10-C11-O12-H44 57°; C10-C11-N13-C14 -175°; C11-N13-C14-C15 14°; hydrogen bond N13-H···O22 2.12 Å | 10.75 |

## CC(C)(C)[C@@H]1CCCC[C@H]([C@@H](O)Nc2cnsc2S(N)(=O)=O)C1

| conformer | shape | ΔE (kJ/mol) |
| --- | --- | --- |
| 1 | C1-C2-C5-C6 57°; C9-C10-C11-O12 65°; C10-C11-O12-H44 179°; C10-C11-N13-C14 -47°; C11-N13-C14-C15 -35°; hydrogen bond N13-H···O22 2.04 Å | 0.00 |
| 2 | C1-C2-C5-C6 53°; C9-C10-C11-O12 -60°; C10-C11-O12-H44 67°; C10-C11-N13-C14 160°; C11-N13-C14-C15 22°; hydrogen bond N13-H···O22 2.08 Å | 1.48 |
| 3 | C1-C2-C5-C6 68°; C9-C10-C11-O12 63°; C10-C11-O12-H44 171°; C10-C11-N13-C14 93°; C11-N13-C14-C15 37°; hydrogen bond N13-H···O22 2.11 Å | 2.54 |
| 4 | C1-C2-C5-C6 -52°; C9-C10-C11-O12 62°; C10-C11-O12-H44 169°; C10-C11-N13-C14 94°; C11-N13-C14-C15 39°; hydrogen bond N13-H···O21 2.05 Å | 3.12 |
| 5 | C1-C2-C5-C6 57°; C9-C10-C11-O12 -57°; C10-C11-O12-H44 83°; C10-C11-N13-C14 161°; C11-N13-C14-C15 -110°; hydrogen bond O12-H···O22 2.11 Å; hydrogen bond N20-H···O12 2.00 Å | 11.79 |